# Computed effects of one substituent (gas phase, 298.15 K, ±3 kJ/mol)

## Bond dissociation enthalpy

substituent,molecule,product,bond dissociation enthalpy (kJ/mol)
methyl,Cc1ccc2cccc(Cc3ccccc3)c2c1,Cc1[c]cc2cccc(Cc3ccccc3)c2c1 + [H],471
H,c1ccc(Cc2cccc3ccccc23)cc1,[c]1ccc2c(Cc3ccccc3)cccc2c1 + [H],472
amino,Nc1ccc2cccc(Cc3ccccc3)c2c1,Nc1[c]cc2cccc(Cc3ccccc3)c2c1 + [H],473
mercapto,Sc1ccc2cccc(Cc3ccccc3)c2c1,Sc1[c]cc2cccc(Cc3ccccc3)c2c1 + [H],473
hydroxy,Oc1ccc2cccc(Cc3ccccc3)c2c1,Oc1[c]cc2cccc(Cc3ccccc3)c2c1 + [H],477
bromo,Brc1ccc2cccc(Cc3ccccc3)c2c1,Brc1[c]cc2cccc(Cc3ccccc3)c2c1 + [H],478
chloro,Clc1ccc2cccc(Cc3ccccc3)c2c1,Clc1[c]cc2cccc(Cc3ccccc3)c2c1 + [H],479
fluoro,Fc1ccc2cccc(Cc3ccccc3)c2c1,Fc1[c]cc2cccc(Cc3ccccc3)c2c1 + [H],482

## Deprotonation enthalpy

substituent,molecule,product,deprotonation enthalpy (kJ/mol)
carboxymethyl,O=C(O)CC(CB(O)O)C(=O)O,O=C(O)CC(CB(O)O)C(=O)[O-],1310
hydroxymethyl,O=C(O)C(CO)CB(O)O,O=C([O-])C(CO)CB(O)O,1333
chloro,O=C(O)C(Cl)CB(O)O,O=C([O-])C(Cl)CB(O)O,1346
chloromethyl,O=C(O)C(CCl)CB(O)O,O=C([O-])C(CCl)CB(O)O,1351
acetoxy,CC(=O)OC(CB(O)O)C(=O)O,CC(=O)OC(CB(O)O)C(=O)[O-],1366
isopropenyl,C=C(C)C(CB(O)O)C(=O)O,C=C(C)C(CB(O)O)C(=O)[O-],1372
allyl,C=CCC(CB(O)O)C(=O)O,C=CCC(CB(O)O)C(=O)[O-],1379
H,O=C(O)CCB(O)O,O=C([O-])CCB(O)O,1381

## Proton affinity

substituent,molecule,product,proton affinity (kJ/mol)
methylsulfonyl,CC(=O)Nc1nccc(S(C)(=O)=O)n1,CC(=O)Nc1nccc(S(C)(=O)=O)[nH+]1,917
methoxy,COc1ccnc(NC(C)=O)n1,COc1ccnc(NC(C)=O)[nH+]1,949
methoxycarbonyl,COC(=O)c1ccnc(NC(C)=O)n1,COC(=O)c1ccnc(NC(C)=O)[nH+]1,954
vinyl,C=Cc1ccnc(NC(C)=O)n1,C=Cc1ccnc(NC(C)=O)[nH+]1,962
hydroxymethyl,CC(=O)Nc1nccc(CO)n1,CC(=O)Nc1nccc(CO)[nH+]1,964
cyclopropyl,CC(=O)Nc1nccc(C2CC2)n1,CC(=O)Nc1nccc(C2CC2)[nH+]1,968
phenyl,CC(=O)Nc1nccc(-c2ccccc2)n1,CC(=O)Nc1nccc(-c2ccccc2)[nH+]1,974
aminomethyl,CC(=O)Nc1nccc(CN)n1,CC(=O)Nc1nccc(CN)[nH+]1,983